# Computed reaction enthalpies from bond strengths (gas phase, 298.15 K, bond dissociation enthalpies in kJ/mol, ±2 kJ/mol)

FC(F)(F)c1ccccc1Cl + water, O -> Oc1ccccc1Cl + fluoroform, FC(F)F
Broken: C-C in FC(F)(F)c1ccccc1Cl 455.6, O-H in water, O 496.4
Formed: C-O in Oc1ccccc1Cl 479.1, C-H in fluoroform, FC(F)F 446.1
ΔH = 952.0 - 925.2 = 26.8 kJ/mol

Fc1ccccc1Cl + bromine, BrBr -> Fc1cccc(Br)c1Cl + hydrogen bromide, Br
Broken: C-H in Fc1ccccc1Cl 479.2, Br-Br in bromine, BrBr 192.5
Formed: C-Br in Fc1cccc(Br)c1Cl 340.2, H-Br in hydrogen bromide, Br 364.7
ΔH = 671.7 - 704.9 = -33.2 kJ/mol